## Proton affinities, computed (gas phase, 298.15 K, machine-learned potential, ±0.4 kcal/mol)

### NC(=O)CCCCO

ion formed	atom	proton affinity (kcal/mol)
NC(=[OH+])CCCCO	O	224.0

### NC(=O)CCCCl

ion formed	atom	proton affinity (kcal/mol)
NC(=[OH+])CCCCl	O	211.2